Effects of one substituent (computed, isolated molecules, 298.15 K, ±0.5 kcal/mol)

Addition of methanol to the carbonyl group with CO:

substituent: molecule | product | reaction enthalpy (kcal/mol)
- nitro: C#CCC(=O)C[N+](=O)[O-] | C#CCC(O)(C[N+](=O)[O-])OC | -15.1
- methylsulfonyl: C#CCC(=O)CS(C)(=O)=O | C#CCC(O)(CS(C)(=O)=O)OC | -14.4
- carboxy: C#CCC(=O)CC(=O)O | C#CCC(O)(CC(=O)O)OC | -13.7
- dimethylamino: C#CCC(=O)CN(C)C | C#CCC(O)(CN(C)C)OC | -12.8
- oxiranyl: C#CCC(=O)CC1CO1 | C#CCC(O)(CC1CO1)OC | -12.2
- methylthio: C#CCC(=O)CSC | C#CCC(O)(CSC)OC | -12.0
- trifluoromethyl: C#CCC(=O)CC(F)(F)F | C#CCC(O)(CC(F)(F)F)OC | -11.4
- benzyl: C#CCC(=O)CCc1ccccc1 | C#CCC(O)(CCc1ccccc1)OC | -10.7
- H: (2-oxopropyl)acetylene (C#CCC(C)=O) | C#CCC(C)(O)OC | -10.5
- cyclopropyl: C#CCC(=O)CC1CC1 | C#CCC(O)(CC1CC1)OC | -10.5
- vinyl: C#CCC(=O)CC=C | C#CCC(O)(CC=C)OC | -10.2
- aminomethyl: C#CCC(=O)CCN | C#CCC(O)(CCN)OC | -8.8
- carboxymethyl: C#CCC(=O)CCC(=O)O | C#CCC(O)(CCC(=O)O)OC | -8.4

Bond dissociation enthalpy:

substituent: molecule | product | bond dissociation enthalpy (kcal/mol)
- tert-butyl: CC(C)(C)CC(N)CC=O | CC(C)(C)C[CH]CC=O + [NH2] | 84.5
- bromo: NC(CBr)CC=O | [NH2] + O=CC[CH]CBr | 84.6
- hydroxymethyl: NC(CC=O)CCO | [NH2] + O=CC[CH]CCO | 84.9
- aminomethyl: NCCC(N)CC=O | NCC[CH]CC=O + [NH2] | 85.6
- ethyl: CCCC(N)CC=O | CCC[CH]CC=O + [NH2] | 86.0
- methylsulfonyl: CS(=O)(=O)CC(N)CC=O | CS(=O)(=O)C[CH]CC=O + [NH2] | 86.0
- isopropyl: CC(C)CC(N)CC=O | CC(C)C[CH]CC=O + [NH2] | 86.3
- methylthio: CSCC(N)CC=O | CSC[CH]CC=O + [NH2] | 86.3
- acetyl: CC(=O)CC(N)CC=O | CC(=O)C[CH]CC=O + [NH2] | 86.7
- acetoxy: CC(=O)OCC(N)CC=O | CC(=O)OC[CH]CC=O + [NH2] | 86.8
- mercapto: NC(CS)CC=O | [NH2] + O=CC[CH]CS | 86.8
- chloro: NC(CCl)CC=O | [NH2] + O=CC[CH]CCl | 86.8
- formyl: NC(CC=O)CC=O | [NH2] + O=CC[CH]CC=O | 86.9
- nitro: NC(CC=O)C[N+](=O)[O-] | [NH2] + O=CC[CH]C[N+](=O)[O-] | 86.9
- vinyl: C=CCC(N)CC=O | C=CC[CH]CC=O + [NH2] | 86.9
- trifluoromethyl: NC(CC=O)CC(F)(F)F | [NH2] + O=CC[CH]CC(F)(F)F | 87.0
- cyclopropyl: NC(CC=O)CC1CC1 | [NH2] + O=CC[CH]CC1CC1 | 87.0
- methyl: CCC(N)CC=O | CC[CH]CC=O + [NH2] | 87.1
- H: CC(N)CC=O | C[CH]CC=O + [NH2] | 87.3
- benzyl: NC(CC=O)CCc1ccccc1 | [NH2] + O=CC[CH]CCc1ccccc1 | 87.3
- carbamoyl: NC(=O)CC(N)CC=O | NC(=O)C[CH]CC=O + [NH2] | 87.5
- hydroxy: NC(CO)CC=O | [NH2] + O=CC[CH]CO | 87.5
- fluoro: NC(CF)CC=O | [NH2] + O=CC[CH]CF | 87.6
- methoxycarbonyl: COC(=O)CC(N)CC=O | COC(=O)C[CH]CC=O + [NH2] | 87.7
- methoxy: COCC(N)CC=O | COC[CH]CC=O + [NH2] | 87.7
- dimethylamino: CN(C)CC(N)CC=O | CN(C)C[CH]CC=O + [NH2] | 87.8
- phenyl: NC(CC=O)Cc1ccccc1 | [NH2] + O=CC[CH]Cc1ccccc1 | 87.8
- acetamido: CC(=O)NCC(N)CC=O | CC(=O)NC[CH]CC=O + [NH2] | 87.8
- cyano: N#CCC(N)CC=O | N#CC[CH]CC=O + [NH2] | 88.0
- ethynyl: C#CCC(N)CC=O | C#CC[CH]CC=O + [NH2] | 88.5
- carboxy: NC(CC=O)CC(=O)O | [NH2] + O=CC[CH]CC(=O)O | 88.5
- amino: NCC(N)CC=O | NC[CH]CC=O + [NH2] | 88.9

- phenyl: c1ccc(CCCCCC2CC2)cc1 | [CH](CCc1ccccc1)CCC1CC1 + [H] | 97.8
- benzyl: c1ccc(CCCCCCC2CC2)cc1 | [CH](CCCc1ccccc1)CCC1CC1 + [H] | 98.2
- acetamido: CC(=O)NCCCCCC1CC1 | CC(=O)NCC[CH]CCC1CC1 + [H] | 98.4
- methylthio: CSCCCCCC1CC1 | CSCC[CH]CCC1CC1 + [H] | 98.6
- aminomethyl: NCCCCCCC1CC1 | NCCC[CH]CCC1CC1 + [H] | 98.6
- amino: NCCCCCC1CC1 | NCC[CH]CCC1CC1 + [H] | 98.6
- methyl: CCCCCCC1CC1 | CCC[CH]CCC1CC1 + [H] | 98.6
- carbamoyl: NC(=O)CCCCCC1CC1 | NC(=O)CC[CH]CCC1CC1 + [H] | 98.6
- dimethylamino: CN(C)CCCCCC1CC1 | CN(C)CC[CH]CCC1CC1 + [H] | 98.7
- cyclopropyl: C(CCC1CC1)CCC1CC1 | [CH](CCC1CC1)CCC1CC1 + [H] | 98.7
- methylsulfonyl: CS(=O)(=O)CCCCCC1CC1 | CS(=O)(=O)CC[CH]CCC1CC1 + [H] | 98.8
- acetyl: CC(=O)CCCCCC1CC1 | CC(=O)CC[CH]CCC1CC1 + [H] | 98.8
- hydroxy: OCCCCCC1CC1 | OCC[CH]CCC1CC1 + [H] | 98.8
- isopropyl: CC(C)CCCCCC1CC1 | CC(C)CC[CH]CCC1CC1 + [H] | 98.9
- formyl: O=CCCCCCC1CC1 | O=CCC[CH]CCC1CC1 + [H] | 98.9
- hydroxymethyl: OCCCCCCC1CC1 | OCCC[CH]CCC1CC1 + [H] | 98.9
- H: CCCCCC1CC1 | CC[CH]CCC1CC1 + [H] | 98.9
- vinyl: C=CCCCCCC1CC1 | C=CCC[CH]CCC1CC1 + [H] | 98.9
- carboxy: O=C(O)CCCCCC1CC1 | O=C(O)CC[CH]CCC1CC1 + [H] | 98.9
- tert-butyl: CC(C)(C)CCCCCC1CC1 | CC(C)(C)CC[CH]CCC1CC1 + [H] | 98.9
- cyano: N#CCCCCCC1CC1 | N#CCC[CH]CCC1CC1 + [H] | 98.9
- bromo: BrCCCCCC1CC1 | BrCC[CH]CCC1CC1 + [H] | 99.0
- ethyl: CCCCCCCC1CC1 | CCCC[CH]CCC1CC1 + [H] | 99.0
- methoxy: COCCCCCC1CC1 | COCC[CH]CCC1CC1 + [H] | 99.1
- methoxycarbonyl: COC(=O)CCCCCC1CC1 | COC(=O)CC[CH]CCC1CC1 + [H] | 99.1
- fluoro: FCCCCCC1CC1 | FCC[CH]CCC1CC1 + [H] | 99.2
- trifluoromethyl: FC(F)(F)CCCCCC1CC1 | FC(F)(F)CC[CH]CCC1CC1 + [H] | 99.2
- nitro: O=[N+]([O-])CCCCCC1CC1 | O=[N+]([O-])CC[CH]CCC1CC1 + [H] | 99.2
- chloro: ClCCCCCC1CC1 | ClCC[CH]CCC1CC1 + [H] | 99.2
- acetoxy: CC(=O)OCCCCCC1CC1 | CC(=O)OCC[CH]CCC1CC1 + [H] | 99.2
- mercapto: SCCCCCC1CC1 | SCC[CH]CCC1CC1 + [H] | 99.3
- ethynyl: C#CCCCCCC1CC1 | C#CCC[CH]CCC1CC1 + [H] | 99.4